# Enthalpies of homolysis, calculated (gas phase, 298.15 K, some bonds left out, from a machine-learned potential, ±0.6 kcal/mol)

## COC(=O)C(C)Oc1nsnc1OC

{"bond": "C-O", "radicals_formed": "C[CH]C(=O)OC + COc1nsnc1[O]", "enthalpy_of_homolysis_kcal_per_mol": 58.4}
{"bond": "C-O", "radicals_formed": "COC(=O)C(C)Oc1nsnc1[O] + [CH3] (methyl radical)", "enthalpy_of_homolysis_kcal_per_mol": 64.4}
{"bond": "C-C", "radicals_formed": "COC(=O)[CH]Oc1nsnc1OC + [CH3] (methyl radical)", "enthalpy_of_homolysis_kcal_per_mol": 84.6}
{"bond": "C-O", "radicals_formed": "[CH3] (methyl radical) + COc1nsnc1OC(C)C([O])=O", "enthalpy_of_homolysis_kcal_per_mol": 89.3}
{"bond": "C-C", "radicals_formed": "CO[C]=O + C[CH]Oc1nsnc1OC", "enthalpy_of_homolysis_kcal_per_mol": 89.6}
{"bond": "C-H", "radicals_formed": "COC(=O)[C](C)Oc1nsnc1OC + [H] (hydrogen atom)", "enthalpy_of_homolysis_kcal_per_mol": 92.7}
{"bond": "C-H", "radicals_formed": "[CH2]Oc1nsnc1OC(C)C(=O)OC + [H] (hydrogen atom)", "enthalpy_of_homolysis_kcal_per_mol": 99.1}
{"bond": "C-H", "radicals_formed": "[CH2]OC(=O)C(C)Oc1nsnc1OC + [H] (hydrogen atom)", "enthalpy_of_homolysis_kcal_per_mol": 99.8}
{"bond": "C-O", "radicals_formed": "C[O] (methoxy radical) + COc1nsnc1OC(C)[C]=O", "enthalpy_of_homolysis_kcal_per_mol": 100.2}
{"bond": "C-H", "radicals_formed": "[CH2]C(Oc1nsnc1OC)C(=O)OC + [H] (hydrogen atom)", "enthalpy_of_homolysis_kcal_per_mol": 103.2}
{"bond": "C-O", "radicals_formed": "COC(=O)C(C)Oc1[c]nsn1 + C[O] (methoxy radical)", "enthalpy_of_homolysis_kcal_per_mol": 106.1}
{"bond": "C-O", "radicals_formed": "COC(=O)C(C)[O] + COc1[c]nsn1", "enthalpy_of_homolysis_kcal_per_mol": 107.9}

## COC(=O)C(CC=O)c1ccc(C=O)nc1C#N

{"bond": "C-C", "radicals_formed": "COC(=O)[CH]c1ccc(C=O)nc1C#N + [CH2]C=O", "enthalpy_of_homolysis_kcal_per_mol": 67.9}
{"bond": "C-C", "radicals_formed": "CO[C]=O + N#Cc1nc(C=O)ccc1[CH]CC=O", "enthalpy_of_homolysis_kcal_per_mol": 80.2}
{"bond": "C-C", "radicals_formed": "[CH2]C(C(=O)OC)c1ccc(C=O)nc1C#N + [CH]=O (formyl radical)", "enthalpy_of_homolysis_kcal_per_mol": 85.3}
{"bond": "C-H", "radicals_formed": "COC(=O)[C](CC=O)c1ccc(C=O)nc1C#N + [H] (hydrogen atom)", "enthalpy_of_homolysis_kcal_per_mol": 90.0}
{"bond": "C-O", "radicals_formed": "[CH3] (methyl radical) + N#Cc1nc(C=O)ccc1C(CC=O)C([O])=O", "enthalpy_of_homolysis_kcal_per_mol": 90.2}
{"bond": "C-H", "radicals_formed": "COC(=O)C(C[C]=O)c1ccc(C=O)nc1C#N + [H] (hydrogen atom)", "enthalpy_of_homolysis_kcal_per_mol": 90.5}
{"bond": "C-H", "radicals_formed": "COC(=O)C([CH]C=O)c1ccc(C=O)nc1C#N + [H] (hydrogen atom)", "enthalpy_of_homolysis_kcal_per_mol": 92.8}
{"bond": "C-H", "radicals_formed": "COC(=O)C(CC=O)c1ccc([C]=O)nc1C#N + [H] (hydrogen atom)", "enthalpy_of_homolysis_kcal_per_mol": 93.7}
{"bond": "C-C", "radicals_formed": "COC(=O)C(CC=O)c1cc[c]nc1C#N + [CH]=O (formyl radical)", "enthalpy_of_homolysis_kcal_per_mol": 94.2}
{"bond": "C-C", "radicals_formed": "COC(=O)[CH]CC=O + N#Cc1[c]ccc(C=O)n1", "enthalpy_of_homolysis_kcal_per_mol": 99.6}
{"bond": "C-H", "radicals_formed": "[CH2]OC(=O)C(CC=O)c1ccc(C=O)nc1C#N + [H] (hydrogen atom)", "enthalpy_of_homolysis_kcal_per_mol": 100.1}
{"bond": "C-O", "radicals_formed": "C[O] (methoxy radical) + N#Cc1nc(C=O)ccc1C([C]=O)CC=O", "enthalpy_of_homolysis_kcal_per_mol": 103.0}
{"bond": "C-H", "radicals_formed": "COC(=O)C(CC=O)c1[c]cc(C=O)nc1C#N + [H] (hydrogen atom)", "enthalpy_of_homolysis_kcal_per_mol": 113.6}
{"bond": "C-H", "radicals_formed": "COC(=O)C(CC=O)c1c[c]c(C=O)nc1C#N + [H] (hydrogen atom)", "enthalpy_of_homolysis_kcal_per_mol": 115.6}
{"bond": "C-C", "radicals_formed": "COC(=O)C(CC=O)c1[c]nc(C=O)cc1 + [C]#N", "enthalpy_of_homolysis_kcal_per_mol": 125.8}

## COC(=O)C(Cc1ncc([Si](C)(C)C)[nH]1)P(C)c1ccns1

{"bond": "C-P", "radicals_formed": "COC(=O)[CH]Cc1ncc([Si](C)(C)C)[nH]1 + C[P]c1ccns1", "enthalpy_of_homolysis_kcal_per_mol": 64.1}
{"bond": "C-P", "radicals_formed": "COC(=O)C(Cc1ncc([Si](C)(C)C)[nH]1)[P]c1ccns1 + [CH3] (methyl radical)", "enthalpy_of_homolysis_kcal_per_mol": 73.5}
{"bond": "C-C", "radicals_formed": "COC(=O)[CH]P(C)c1ccns1 + [CH2]c1ncc([Si](C)(C)C)[nH]1", "enthalpy_of_homolysis_kcal_per_mol": 73.5}
{"bond": "C-H", "radicals_formed": "COC(=O)C([CH]c1ncc([Si](C)(C)C)[nH]1)P(C)c1ccns1 + [H] (hydrogen atom)", "enthalpy_of_homolysis_kcal_per_mol": 88.3}
{"bond": "C-O", "radicals_formed": "[CH3] (methyl radical) + CP(c1ccns1)C(Cc1ncc([Si](C)(C)C)[nH]1)C([O])=O", "enthalpy_of_homolysis_kcal_per_mol": 90.2}
{"bond": "C-H", "radicals_formed": "COC(=O)[C](Cc1ncc([Si](C)(C)C)[nH]1)P(C)c1ccns1 + [H] (hydrogen atom)", "enthalpy_of_homolysis_kcal_per_mol": 90.5}
{"bond": "C-Si", "radicals_formed": "COC(=O)C(Cc1ncc([Si](C)C)[nH]1)P(C)c1ccns1 + [CH3] (methyl radical)", "enthalpy_of_homolysis_kcal_per_mol": 91.9}
{"bond": "C-C", "radicals_formed": "CO[C]=O + CP([CH]Cc1ncc([Si](C)(C)C)[nH]1)c1ccns1", "enthalpy_of_homolysis_kcal_per_mol": 93.3}
{"bond": "C-P", "radicals_formed": "COC(=O)C(Cc1ncc([Si](C)(C)C)[nH]1)[P]C + [c]1ccns1", "enthalpy_of_homolysis_kcal_per_mol": 93.4}
{"bond": "N-H", "radicals_formed": "COC(=O)C(CC1=NC=C([Si](C)(C)C)[N]1)P(C)c1ccns1 + [H] (hydrogen atom)", "enthalpy_of_homolysis_kcal_per_mol": 97.6}
{"bond": "C-H", "radicals_formed": "[CH2]P(c1ccns1)C(Cc1ncc([Si](C)(C)C)[nH]1)C(=O)OC + [H] (hydrogen atom)", "enthalpy_of_homolysis_kcal_per_mol": 98.6}
{"bond": "C-H", "radicals_formed": "[CH2]OC(=O)C(Cc1ncc([Si](C)(C)C)[nH]1)P(C)c1ccns1 + [H] (hydrogen atom)", "enthalpy_of_homolysis_kcal_per_mol": 100.1}
{"bond": "C-H", "radicals_formed": "[CH2][Si](C)(C)c1cnc(CC(C(=O)OC)P(C)c2ccns2)[nH]1 + [H] (hydrogen atom)", "enthalpy_of_homolysis_kcal_per_mol": 101.3}
{"bond": "C-O", "radicals_formed": "C[O] (methoxy radical) + CP(c1ccns1)C([C]=O)Cc1ncc([Si](C)(C)C)[nH]1", "enthalpy_of_homolysis_kcal_per_mol": 102.3}
{"bond": "C-H", "radicals_formed": "COC(=O)C(Cc1ncc([Si](C)(C)C)[nH]1)P(C)c1c[c]ns1 + [H] (hydrogen atom)", "enthalpy_of_homolysis_kcal_per_mol": 110.8}
{"bond": "C-C", "radicals_formed": "[CH2]C(C(=O)OC)P(C)c1ccns1 + C[Si](C)(C)c1cn[c][nH]1", "enthalpy_of_homolysis_kcal_per_mol": 111.5}
{"bond": "C-Si", "radicals_formed": "COC(=O)C(Cc1nc[c][nH]1)P(C)c1ccns1 + C[Si](C)C", "enthalpy_of_homolysis_kcal_per_mol": 114.6}
{"bond": "C-H", "radicals_formed": "COC(=O)C(Cc1ncc([Si](C)(C)C)[nH]1)P(C)c1[c]cns1 + [H] (hydrogen atom)", "enthalpy_of_homolysis_kcal_per_mol": 116.2}
{"bond": "C-H", "radicals_formed": "COC(=O)C(Cc1n[c]c([Si](C)(C)C)[nH]1)P(C)c1ccns1 + [H] (hydrogen atom)", "enthalpy_of_homolysis_kcal_per_mol": 116.9}

## COC(=O)C(Cl)(NO)[Si](C)(CC(C)=O)c1ccc(F)[nH]1

{"bond": "C-N", "radicals_formed": "COC(=O)[C](Cl)[Si](C)(CC(C)=O)c1ccc(F)[nH]1 + [NH]O", "enthalpy_of_homolysis_kcal_per_mol": 60.4}
{"bond": "N-O", "radicals_formed": "COC(=O)C([NH])(Cl)[Si](C)(CC(C)=O)c1ccc(F)[nH]1 + [OH] (hydroxyl radical)", "enthalpy_of_homolysis_kcal_per_mol": 61.8}
{"bond": "C-Cl", "radicals_formed": "COC(=O)[C](NO)[Si](C)(CC(C)=O)c1ccc(F)[nH]1 + [Cl] (chlorine atom)", "enthalpy_of_homolysis_kcal_per_mol": 63.5}
{"bond": "C-Si", "radicals_formed": "COC(=O)[C](Cl)NO + CC(=O)C[Si](C)c1ccc(F)[nH]1", "enthalpy_of_homolysis_kcal_per_mol": 77.6}
{"bond": "O-H", "radicals_formed": "COC(=O)C(Cl)(N[O])[Si](C)(CC(C)=O)c1ccc(F)[nH]1 + [H] (hydrogen atom)", "enthalpy_of_homolysis_kcal_per_mol": 78.5}
{"bond": "C-C", "radicals_formed": "CO[C]=O + CC(=O)C[Si](C)([C](Cl)NO)c1ccc(F)[nH]1", "enthalpy_of_homolysis_kcal_per_mol": 80.3}
{"bond": "N-H", "radicals_formed": "COC(=O)C(Cl)([N]O)[Si](C)(CC(C)=O)c1ccc(F)[nH]1 + [H] (hydrogen atom)", "enthalpy_of_homolysis_kcal_per_mol": 85.1}
{"bond": "C-C", "radicals_formed": "COC(=O)C(Cl)(NO)[Si](C)(C[C]=O)c1ccc(F)[nH]1 + [CH3] (methyl radical)", "enthalpy_of_homolysis_kcal_per_mol": 86.6}
{"bond": "C-C", "radicals_formed": "[CH2][Si](C)(c1ccc(F)[nH]1)C(Cl)(NO)C(=O)OC + C[C]=O (acetyl radical)", "enthalpy_of_homolysis_kcal_per_mol": 86.7}
{"bond": "C-Si", "radicals_formed": "COC(=O)C(Cl)(NO)[Si](C)c1ccc(F)[nH]1 + [CH2]C(C)=O", "enthalpy_of_homolysis_kcal_per_mol": 90.0}
{"bond": "N-H", "radicals_formed": "COC(=O)C(Cl)(NO)[Si](C)(CC(C)=O)C1=CC=C(F)[N]1 + [H] (hydrogen atom)", "enthalpy_of_homolysis_kcal_per_mol": 90.5}
{"bond": "C-Si", "radicals_formed": "COC(=O)C(Cl)(NO)[Si](CC(C)=O)c1ccc(F)[nH]1 + [CH3] (methyl radical)", "enthalpy_of_homolysis_kcal_per_mol": 94.3}
{"bond": "C-H", "radicals_formed": "[CH2]C(=O)C[Si](C)(c1ccc(F)[nH]1)C(Cl)(NO)C(=O)OC + [H] (hydrogen atom)", "enthalpy_of_homolysis_kcal_per_mol": 96.5}
{"bond": "C-H", "radicals_formed": "COC(=O)C(Cl)(NO)[Si](C)([CH]C(C)=O)c1ccc(F)[nH]1 + [H] (hydrogen atom)", "enthalpy_of_homolysis_kcal_per_mol": 96.6}
{"bond": "C-H", "radicals_formed": "[CH2]OC(=O)C(Cl)(NO)[Si](C)(CC(C)=O)c1ccc(F)[nH]1 + [H] (hydrogen atom)", "enthalpy_of_homolysis_kcal_per_mol": 100.4}
{"bond": "C-H", "radicals_formed": "[CH2][Si](CC(C)=O)(c1ccc(F)[nH]1)C(Cl)(NO)C(=O)OC + [H] (hydrogen atom)", "enthalpy_of_homolysis_kcal_per_mol": 101.7}
{"bond": "C-O", "radicals_formed": "C[O] (methoxy radical) + CC(=O)C[Si](C)(c1ccc(F)[nH]1)C(Cl)([C]=O)NO", "enthalpy_of_homolysis_kcal_per_mol": 101.9}
{"bond": "C-Si", "radicals_formed": "COC(=O)C(Cl)(NO)[Si](C)CC(C)=O + Fc1cc[c][nH]1", "enthalpy_of_homolysis_kcal_per_mol": 117.8}
{"bond": "C-H", "radicals_formed": "COC(=O)C(Cl)(NO)[Si](C)(CC(C)=O)c1[c]cc(F)[nH]1 + [H] (hydrogen atom)", "enthalpy_of_homolysis_kcal_per_mol": 118.4}
{"bond": "C-H", "radicals_formed": "COC(=O)C(Cl)(NO)[Si](C)(CC(C)=O)c1c[c]c(F)[nH]1 + [H] (hydrogen atom)", "enthalpy_of_homolysis_kcal_per_mol": 121.0}
{"bond": "C-F", "radicals_formed": "COC(=O)C(Cl)(NO)[Si](C)(CC(C)=O)c1cc[c][nH]1 + [F] (fluorine atom)", "enthalpy_of_homolysis_kcal_per_mol": 129.2}

## COC(=O)C(Cl)c1cc(NN)[nH]n1

{"bond": "N-N", "radicals_formed": "COC(=O)C(Cl)c1cc([NH])[nH]n1 + [NH2] (amino radical)", "enthalpy_of_homolysis_kcal_per_mol": 49.1}
{"bond": "C-Cl", "radicals_formed": "COC(=O)[CH]c1cc(NN)[nH]n1 + [Cl] (chlorine atom)", "enthalpy_of_homolysis_kcal_per_mol": 63.9}
{"bond": "N-H", "radicals_formed": "COC(=O)C(Cl)c1cc([N]N)[nH]n1 + [H] (hydrogen atom)", "enthalpy_of_homolysis_kcal_per_mol": 73.4}
{"bond": "C-C", "radicals_formed": "CO[C]=O + NNc1cc([CH]Cl)n[nH]1", "enthalpy_of_homolysis_kcal_per_mol": 77.8}
{"bond": "N-H", "radicals_formed": "COC(=O)C(Cl)c1cc(N[NH])[nH]n1 + [H] (hydrogen atom)", "enthalpy_of_homolysis_kcal_per_mol": 80.2}
{"bond": "C-H", "radicals_formed": "COC(=O)[C](Cl)c1cc(NN)[nH]n1 + [H] (hydrogen atom)", "enthalpy_of_homolysis_kcal_per_mol": 86.2}
{"bond": "C-O", "radicals_formed": "[CH3] (methyl radical) + NNc1cc(C(Cl)C([O])=O)n[nH]1", "enthalpy_of_homolysis_kcal_per_mol": 87.8}
{"bond": "C-N", "radicals_formed": "COC(=O)C(Cl)c1c[c][nH]n1 + [NH]N", "enthalpy_of_homolysis_kcal_per_mol": 90.2}
{"bond": "N-H", "radicals_formed": "COC(=O)C(Cl)C1=N[N]C(NN)=C1 + [H] (hydrogen atom)", "enthalpy_of_homolysis_kcal_per_mol": 90.3}
{"bond": "C-O", "radicals_formed": "C[O] (methoxy radical) + NNc1cc(C(Cl)[C]=O)n[nH]1", "enthalpy_of_homolysis_kcal_per_mol": 98.9}
{"bond": "C-C", "radicals_formed": "COC(=O)[CH]Cl + NNc1c[c]n[nH]1", "enthalpy_of_homolysis_kcal_per_mol": 99.5}
{"bond": "C-H", "radicals_formed": "[CH2]OC(=O)C(Cl)c1cc(NN)[nH]n1 + [H] (hydrogen atom)", "enthalpy_of_homolysis_kcal_per_mol": 99.7}
{"bond": "C-H", "radicals_formed": "COC(=O)C(Cl)c1[c]c(NN)[nH]n1 + [H] (hydrogen atom)", "enthalpy_of_homolysis_kcal_per_mol": 122.1}

## COC(=O)C(F)(F)C#Cc1cnc(N)nn1

{"bond": "C-C", "radicals_formed": "CO[C]=O + Nc1ncc(C#C[C](F)F)nn1", "enthalpy_of_homolysis_kcal_per_mol": 79.1}
{"bond": "C-O", "radicals_formed": "[CH3] (methyl radical) + Nc1ncc(C#CC(F)(F)C([O])=O)nn1", "enthalpy_of_homolysis_kcal_per_mol": 91.1}
{"bond": "C-F", "radicals_formed": "COC(=O)[C](F)C#Cc1cnc(N)nn1 + [F] (fluorine atom)", "enthalpy_of_homolysis_kcal_per_mol": 96.1}
{"bond": "C-O", "radicals_formed": "C[O] (methoxy radical) + Nc1ncc(C#CC(F)(F)[C]=O)nn1", "enthalpy_of_homolysis_kcal_per_mol": 100.1}
{"bond": "C-H", "radicals_formed": "[CH2]OC(=O)C(F)(F)C#Cc1cnc(N)nn1 + [H] (hydrogen atom)", "enthalpy_of_homolysis_kcal_per_mol": 100.4}
{"bond": "N-H", "radicals_formed": "COC(=O)C(F)(F)C#Cc1cnc([NH])nn1 + [H] (hydrogen atom)", "enthalpy_of_homolysis_kcal_per_mol": 104.3}
{"bond": "C-H", "radicals_formed": "COC(=O)C(F)(F)C#Cc1[c]nc(N)nn1 + [H] (hydrogen atom)", "enthalpy_of_homolysis_kcal_per_mol": 106.2}
{"bond": "C-N", "radicals_formed": "COC(=O)C(F)(F)C#Cc1cn[c]nn1 + [NH2] (amino radical)", "enthalpy_of_homolysis_kcal_per_mol": 114.7}
{"bond": "C-C", "radicals_formed": "COC(=O)[C](F)F + [C]#Cc1cnc(N)nn1", "enthalpy_of_homolysis_kcal_per_mol": 115.2}
{"bond": "C-C", "radicals_formed": "[C]#CC(F)(F)C(=O)OC + Nc1nc[c]nn1", "enthalpy_of_homolysis_kcal_per_mol": 137.9}

## COC(=O)C(F)(F)C(F)(F)C1CCN1

{"bond": "C-C", "radicals_formed": "COC(=O)[C](F)F + F[C](F)C1CCN1", "enthalpy_of_homolysis_kcal_per_mol": 87.6}
{"bond": "C-C", "radicals_formed": "CO[C]=O + F[C](F)C(F)(F)C1CCN1", "enthalpy_of_homolysis_kcal_per_mol": 88.9}
{"bond": "C-O", "radicals_formed": "[CH3] (methyl radical) + [O]C(=O)C(F)(F)C(F)(F)C1CCN1", "enthalpy_of_homolysis_kcal_per_mol": 90.5}
{"bond": "C-H", "radicals_formed": "COC(=O)C(F)(F)C(F)(F)[C]1CCN1 + [H] (hydrogen atom)", "enthalpy_of_homolysis_kcal_per_mol": 92.7}
{"bond": "C-C", "radicals_formed": "COC(=O)C(F)(F)[C](F)F + [CH]1CCN1", "enthalpy_of_homolysis_kcal_per_mol": 94.0}
{"bond": "C-H", "radicals_formed": "COC(=O)C(F)(F)C(F)(F)C1C[CH]N1 + [H] (hydrogen atom)", "enthalpy_of_homolysis_kcal_per_mol": 95.2}
{"bond": "N-H", "radicals_formed": "COC(=O)C(F)(F)C(F)(F)C1CC[N]1 + [H] (hydrogen atom)", "enthalpy_of_homolysis_kcal_per_mol": 95.3}
{"bond": "C-O", "radicals_formed": "C[O] (methoxy radical) + O=[C]C(F)(F)C(F)(F)C1CCN1", "enthalpy_of_homolysis_kcal_per_mol": 100.4}
{"bond": "C-H", "radicals_formed": "[CH2]OC(=O)C(F)(F)C(F)(F)C1CCN1 + [H] (hydrogen atom)", "enthalpy_of_homolysis_kcal_per_mol": 100.4}
{"bond": "C-H", "radicals_formed": "COC(=O)C(F)(F)C(F)(F)C1[CH]CN1 + [H] (hydrogen atom)", "enthalpy_of_homolysis_kcal_per_mol": 101.9}
{"bond": "C-F", "radicals_formed": "COC(=O)[C](F)C(F)(F)C1CCN1 + [F] (fluorine atom)", "enthalpy_of_homolysis_kcal_per_mol": 108.6}
{"bond": "C-F", "radicals_formed": "COC(=O)C(F)(F)[C](F)C1CCN1 + [F] (fluorine atom)", "enthalpy_of_homolysis_kcal_per_mol": 117.6}